# Computed isomers (gas phase, 298.15 K)

## C15H20F3NO (±0.3 kcal/mol)

isomer	enthalpy above the lowest of these (kcal/mol)
Cc1cncc(CCC[C@@H]2CCCO[C@H]2C(F)(F)F)c1	0.0
Cc1cncc(CCC[C@@H]2CCCO[C@@H]2C(F)(F)F)c1	0.8

## C13H18O (±0.2 kcal/mol)

isomer	enthalpy above the lowest of these (kcal/mol)
CO[C@@H]1CC[C@@H](Cc2ccccc2)C1	0.0
CO[C@@H]1CC[C@H](Cc2ccccc2)C1	0.1

## C3H8NO2P (±0.3 kcal/mol)

isomer	enthalpy above the lowest of these (kcal/mol)
CO[P@@H]CC(N)=O	0.0
COC(=O)C[P@@H]N	0.2
NCC[P@@H]C(=O)O	6.6
CP(C)C[N+](=O)[O-]	66.6

## C14H25N3O2 (±0.3 kcal/mol)

isomer	enthalpy above the lowest of these (kcal/mol)
C#CN1CC[C@@H]2C[C@@H](CCOCN)[C@H](N)[C@@]21CCO	0.0
C#CN1CC[C@@H]2C[C@H](CCOCN)[C@H](N)[C@@]21CCO	3.1
C#CN1CC[C@@H]2C[C@H](CCOCN)[C@@H](N)[C@]21CCO	13.1
C#CN1CC[C@@H]2C[C@@H](CCOCN)[C@H](N)[C@]21CCO	13.2

## C10H13NO (±0.5 kcal/mol)

isomer	enthalpy above the lowest of these (kcal/mol)
CCCNC(=O)c1ccccc1	0.0
CC(=O)CC1=CCC[C@@H]1CC#N	22.8
C=CCCOCc1ccncc1	42.5
C=C[C@@H](O/C=C\CC#N)C1CC1	74.3

## C7H9N3S2 (±0.5 kcal/mol)

isomer	enthalpy above the lowest of these (kcal/mol)
Nc1ccc(NC(=S)NS)cc1	0.0
CSNC(=S)Nc1ccncc1	4.0
C1Nc2snnc2[C@@H]2CC[C@@H]2S1	41.5